Enthalpies of homolysis (calculated, gas phase, 298.15 K, some bonds left out, ±0.02 eV)

COc1ccc(CSSCc2cccs2)cc1

{"bond": "C-O", "radicals_formed": "methyl radical ([CH3]) + [O]c1ccc(CSSCc2cccs2)cc1", "enthalpy_of_homolysis_ev": 2.785}
{"bond": "C-O", "radicals_formed": "methoxy radical (C[O]) + [c]1ccc(CSSCc2cccs2)cc1", "enthalpy_of_homolysis_ev": 4.441}
{"bond": "C-C", "radicals_formed": "COc1cc[c]cc1 + [CH2]SSCc1cccs1", "enthalpy_of_homolysis_ev": 4.371}
{"bond": "C-S", "radicals_formed": "[CH2]c1ccc(OC)cc1 + [S]SCc1cccs1", "enthalpy_of_homolysis_ev": 2.180}
{"bond": "S-S", "radicals_formed": "COc1ccc(C[S])cc1 + [S]Cc1cccs1", "enthalpy_of_homolysis_ev": 3.084}
{"bond": "C-S", "radicals_formed": "COc1ccc(CS[S])cc1 + [CH2]c1cccs1", "enthalpy_of_homolysis_ev": 2.045}
{"bond": "C-C", "radicals_formed": "[CH2]SSCc1ccc(OC)cc1 + [c]1cccs1", "enthalpy_of_homolysis_ev": 4.527}
{"bond": "C-H", "radicals_formed": "[CH2]Oc1ccc(CSSCc2cccs2)cc1 + hydrogen atom ([H])", "enthalpy_of_homolysis_ev": 4.232}
{"bond": "C-H", "radicals_formed": "COc1[c]cc(CSSCc2cccs2)cc1 + hydrogen atom ([H])", "enthalpy_of_homolysis_ev": 4.888}
{"bond": "C-H", "radicals_formed": "COc1c[c]c(CSSCc2cccs2)cc1 + hydrogen atom ([H])", "enthalpy_of_homolysis_ev": 4.898}
{"bond": "C-H", "radicals_formed": "COc1ccc([CH]SSCc2cccs2)cc1 + hydrogen atom ([H])", "enthalpy_of_homolysis_ev": 3.757}
{"bond": "C-H", "radicals_formed": "COc1ccc(CSS[CH]c2cccs2)cc1 + hydrogen atom ([H])", "enthalpy_of_homolysis_ev": 3.583}
{"bond": "C-H", "radicals_formed": "COc1ccc(CSSCc2[c]ccs2)cc1 + hydrogen atom ([H])", "enthalpy_of_homolysis_ev": 5.018}
{"bond": "C-H", "radicals_formed": "COc1ccc(CSSCc2c[c]cs2)cc1 + hydrogen atom ([H])", "enthalpy_of_homolysis_ev": 5.007}
{"bond": "C-H", "radicals_formed": "COc1ccc(CSSCc2cc[c]s2)cc1 + hydrogen atom ([H])", "enthalpy_of_homolysis_ev": 5.095}

CN(C)c1cncn1C(=O)O

{"bond": "C-N", "radicals_formed": "methyl radical ([CH3]) + C[N]c1cncn1C(=O)O", "enthalpy_of_homolysis_ev": 2.578}
{"bond": "C-N", "radicals_formed": "C[N]C + O=C(O)n1[c]cnc1", "enthalpy_of_homolysis_ev": 4.541}
{"bond": "C-N", "radicals_formed": "CN(C)C1=CN=C[N]1 + O=[C]O", "enthalpy_of_homolysis_ev": 3.062}
{"bond": "C-O", "radicals_formed": "CN(C)c1cncn1[C]=O + hydroxyl radical ([OH])", "enthalpy_of_homolysis_ev": 4.889}
{"bond": "C-H", "radicals_formed": "[CH2]N(C)c1cncn1C(=O)O + hydrogen atom ([H])", "enthalpy_of_homolysis_ev": 4.195}
{"bond": "C-H", "radicals_formed": "CN(C)c1[c]ncn1C(=O)O + hydrogen atom ([H])", "enthalpy_of_homolysis_ev": 5.071}
{"bond": "C-H", "radicals_formed": "CN(C)c1cn[c]n1C(=O)O + hydrogen atom ([H])", "enthalpy_of_homolysis_ev": 5.126}

CC(C)N1CCC(c2ccccc2)CC1

{"bond": "C-C", "radicals_formed": "methyl radical ([CH3]) + C[CH]N1CCC(c2ccccc2)CC1", "enthalpy_of_homolysis_ev": 3.509}
{"bond": "C-N", "radicals_formed": "isopropyl radical (C[CH]C) + c1ccc(C2CC[N]CC2)cc1", "enthalpy_of_homolysis_ev": 3.415}
{"bond": "C-C", "radicals_formed": "CC(C)N1CC[CH]CC1 + phenyl radical ([c]1ccccc1)", "enthalpy_of_homolysis_ev": 4.433}
{"bond": "C-H", "radicals_formed": "[CH2]C(C)N1CCC(c2ccccc2)CC1 + hydrogen atom ([H])", "enthalpy_of_homolysis_ev": 4.400}
{"bond": "C-H", "radicals_formed": "C[C](C)N1CCC(c2ccccc2)CC1 + hydrogen atom ([H])", "enthalpy_of_homolysis_ev": 3.999}
{"bond": "C-H", "radicals_formed": "CC(C)N1[CH]CC(c2ccccc2)CC1 + hydrogen atom ([H])", "enthalpy_of_homolysis_ev": 3.950}
{"bond": "C-H", "radicals_formed": "CC(C)N1C[CH]C(c2ccccc2)CC1 + hydrogen atom ([H])", "enthalpy_of_homolysis_ev": 4.358}
{"bond": "C-H", "radicals_formed": "CC(C)N1CC[C](c2ccccc2)CC1 + hydrogen atom ([H])", "enthalpy_of_homolysis_ev": 3.838}
{"bond": "C-H", "radicals_formed": "CC(C)N1CCC(c2[c]cccc2)CC1 + hydrogen atom ([H])", "enthalpy_of_homolysis_ev": 4.857}
{"bond": "C-H", "radicals_formed": "CC(C)N1CCC(c2c[c]ccc2)CC1 + hydrogen atom ([H])", "enthalpy_of_homolysis_ev": 4.870}
{"bond": "C-H", "radicals_formed": "CC(C)N1CCC(c2cc[c]cc2)CC1 + hydrogen atom ([H])", "enthalpy_of_homolysis_ev": 4.891}

CCC1CC(=O)N(C=O)C1

{"bond": "C-C", "radicals_formed": "methyl radical ([CH3]) + [CH2]C1CC(=O)N(C=O)C1", "enthalpy_of_homolysis_ev": 3.907}
{"bond": "C-C", "radicals_formed": "ethyl radical ([CH2]C) + O=CN1C[CH]CC1=O", "enthalpy_of_homolysis_ev": 3.794}
{"bond": "C-N", "radicals_formed": "CCC1C[N]C(=O)C1 + formyl radical ([CH]=O)", "enthalpy_of_homolysis_ev": 4.389}
{"bond": "C-H", "radicals_formed": "[CH2]CC1CC(=O)N(C=O)C1 + hydrogen atom ([H])", "enthalpy_of_homolysis_ev": 4.404}
{"bond": "C-H", "radicals_formed": "C[CH]C1CC(=O)N(C=O)C1 + hydrogen atom ([H])", "enthalpy_of_homolysis_ev": 4.312}
{"bond": "C-H", "radicals_formed": "CC[C]1CC(=O)N(C=O)C1 + hydrogen atom ([H])", "enthalpy_of_homolysis_ev": 4.194}
{"bond": "C-H", "radicals_formed": "CCC1[CH]C(=O)N(C=O)C1 + hydrogen atom ([H])", "enthalpy_of_homolysis_ev": 4.107}
{"bond": "C-H", "radicals_formed": "CCC1CC(=O)N([C]=O)C1 + hydrogen atom ([H])", "enthalpy_of_homolysis_ev": 4.214}
{"bond": "C-H", "radicals_formed": "CCC1[CH]N(C=O)C(=O)C1 + hydrogen atom ([H])", "enthalpy_of_homolysis_ev": 4.117}

CC(C)(C)CNS(C)(=O)=O

{"bond": "C-C", "radicals_formed": "methyl radical ([CH3]) + C[C](C)CNS(C)(=O)=O", "enthalpy_of_homolysis_ev": 3.789}
{"bond": "C-C", "radicals_formed": "tert-butyl radical (C[C](C)C) + [CH2]NS(C)(=O)=O", "enthalpy_of_homolysis_ev": 3.597}
{"bond": "C-N", "radicals_formed": "[CH2]C(C)(C)C + CS([NH])(=O)=O", "enthalpy_of_homolysis_ev": 3.870}
{"bond": "N-S", "radicals_formed": "CC(C)(C)C[NH] + C[S](=O)=O", "enthalpy_of_homolysis_ev": 3.232}
{"bond": "C-S", "radicals_formed": "CC(C)(C)CN[S](=O)=O + methyl radical ([CH3])", "enthalpy_of_homolysis_ev": 3.212}
{"bond": "C-H", "radicals_formed": "[CH2]C(C)(C)CNS(C)(=O)=O + hydrogen atom ([H])", "enthalpy_of_homolysis_ev": 4.430}
{"bond": "C-H", "radicals_formed": "CC(C)(C)[CH]NS(C)(=O)=O + hydrogen atom ([H])", "enthalpy_of_homolysis_ev": 4.132}
{"bond": "N-H", "radicals_formed": "CC(C)(C)C[N]S(C)(=O)=O + hydrogen atom ([H])", "enthalpy_of_homolysis_ev": 4.280}
{"bond": "C-H", "radicals_formed": "[CH2]S(=O)(=O)NCC(C)(C)C + hydrogen atom ([H])", "enthalpy_of_homolysis_ev": 4.476}

OCCC1CCCN1

{"bond": "C-O", "radicals_formed": "hydroxyl radical ([OH]) + [CH2]CC1CCCN1", "enthalpy_of_homolysis_ev": 4.207}
{"bond": "C-C", "radicals_formed": "[CH2]O + [CH2]C1CCCN1", "enthalpy_of_homolysis_ev": 3.887}
{"bond": "C-C", "radicals_formed": "[CH2]CO + [CH]1CCCN1", "enthalpy_of_homolysis_ev": 3.687}
{"bond": "O-H", "radicals_formed": "[O]CCC1CCCN1 + hydrogen atom ([H])", "enthalpy_of_homolysis_ev": 4.676}
{"bond": "C-H", "radicals_formed": "O[CH]CC1CCCN1 + hydrogen atom ([H])", "enthalpy_of_homolysis_ev": 4.022}
{"bond": "C-H", "radicals_formed": "OC[CH]C1CCCN1 + hydrogen atom ([H])", "enthalpy_of_homolysis_ev": 4.375}
{"bond": "C-H", "radicals_formed": "OCC[C]1CCCN1 + hydrogen atom ([H])", "enthalpy_of_homolysis_ev": 3.929}
{"bond": "C-H", "radicals_formed": "OCCC1[CH]CCN1 + hydrogen atom ([H])", "enthalpy_of_homolysis_ev": 4.224}
{"bond": "C-H", "radicals_formed": "OCCC1C[CH]CN1 + hydrogen atom ([H])", "enthalpy_of_homolysis_ev": 4.213}
{"bond": "C-H", "radicals_formed": "OCCC1CC[CH]N1 + hydrogen atom ([H])", "enthalpy_of_homolysis_ev": 4.060}
{"bond": "N-H", "radicals_formed": "OCCC1CCC[N]1 + hydrogen atom ([H])", "enthalpy_of_homolysis_ev": 3.981}